A molecule relaxed and distorted, computed positions (Å). Atoms in the order of the SMILES, hydrogens last

FC[C@H](F)Br

Relaxed:
atom	x (Å)	y (Å)	z (Å)
F1	-0.625	-0.558	-1.633
C2	-0.704	-0.211	-0.301
C3	0.664	0.208	0.165
F4	1.515	-0.847	0.132
Br5	0.511	0.850	1.986
H6	-1.039	-1.075	0.269
H7	-1.405	0.613	-0.194
H8	1.084	1.018	-0.423

1.602 eV higher:
atom	x (Å)	y (Å)	z (Å)
F1	-0.628	-0.494	-1.568
C2	-0.625	-0.133	-0.363
C3	0.674	0.347	0.266
F4	1.532	-0.971	0.239
Br5	0.402	0.786	2.063
H6	-0.863	-1.129	0.253
H7	-1.188	0.630	-0.135
H8	1.100	1.064	-0.368